Calculated bonds broken and formed (isolated molecules, 298.15 K, bond dissociation enthalpies in kcal/mol, ±0.5 kcal/mol)

CCOC(=O)CSC + O → CSCC(=O)OCO + C: ΔH 3.7 kcal/mol
  broken: C-C in CCOC(=O)CSC 90.5, O-H in O 118.6
  formed: C-O in CSCC(=O)OCO 100.7, C-H in C 104.7